Computed tautomers (isolated molecules, 298.15 K, from a machine-learned potential, ±0.5 kcal/mol)

tautomer A,tautomer B,ΔH (A to B) (kcal/mol),ΔG (A to B) (kcal/mol),B at equilibrium (%)
CC(=O)C1CCCC(C2CC2)C1,CC(O)=C1CCCC(C2CC2)C1,11.6,11.6,<1
CC(=O)C1CCCC(C2CC2)C1,C=C(O)C1CCCC(C2CC2)C1,11.3,11.9,<1
C=Cc1oc(S)cc1N(C)C,C=CC1=C(N(C)C)CC(=S)O1,3.0,3.7,<1
C=Cc1oc(S)cc1N(C)C,CC=C1OC(=S)C=C1N(C)C,-10.3,-10.4,>99
Sc1nnon1,S=c1nno[nH]1,17.0,17.1,<1